## Computed bond lengths and angles (gas phase, atoms numbered as in the SMILES, hydrogens last)

### c1ccc(Cc2ccc([C@@H]3CO3)cc2)cc1

bond,length (Å)
C1:C2,1.389
C2:C3,1.393
C3:C4,1.392
C4-C5,1.510
C5-C6,1.509
C6:C7,1.393
C7:C8,1.391
C8:C9,1.391
C9-C10,1.484
C10-C11,1.467
C11-O12,1.427
C9:C13,1.394
C13:C14,1.388
C4:C15,1.396
C15:C16,1.388
C16:C1,1.393
C14:C6,1.396
O12-C10,1.428
C1-H17,1.081
C2-H18,1.081
C3-H19,1.083
C5-H20,1.092
C5-H21,1.092
C7-H22,1.083
C8-H23,1.081
C10-H24,1.085
C11-H25,1.083
C11-H26,1.082
C13-H27,1.083
C14-H28,1.083
C15-H29,1.083
C16-H30,1.081

angle,value (degrees)
C2-C1-C16,119.6
C1-C2-C3,120.0
C2-C3-C4,120.8
C3-C4-C5,121.0
C3-C4-C15,118.7
C5-C4-C15,120.4
C4-C5-C6,113.3
C5-C6-C7,121.2
C5-C6-C14,120.4
C7-C6-C14,118.4
C6-C7-C8,121.1
C7-C8-C9,120.1
C8-C9-C10,121.0
C8-C9-C13,119.1

### c1ccc(Oc2ccc(-c3ccco3)cc2)cc1

bond,length (Å)
C1:C2,1.391
C2:C3,1.390
C3:C4,1.391
C4-O5,1.377
O5-C6,1.375
C6:C7,1.390
C7:C8,1.388
C8:C9,1.397
C9-C10,1.456
C10:C11,1.363
C11:C12,1.429
C12:C13,1.355
C13:O14,1.359
C9:C15,1.398
C15:C16,1.386
C4:C17,1.388
C17:C18,1.390
C18:C1,1.391
C16:C6,1.390
O14:C10,1.364
C1-H19,1.080
C2-H20,1.081
C3-H21,1.080
C7-H22,1.080
C8-H23,1.080
C11-H24,1.075
C12-H25,1.075
C13-H26,1.074
C15-H27,1.081
C16-H28,1.080
C17-H29,1.080
C18-H30,1.081

angle,value (degrees)
C2-C1-C18,119.6
C1-C2-C3,120.6
C2-C3-C4,119.1
C3-C4-O5,122.0
C3-C4-C17,120.9
O5-C4-C17,117.0
C4-O5-C6,118.4
O5-C6-C7,122.5
O5-C6-C16,116.9
C7-C6-C16,120.4
C6-C7-C8,119.5
C7-C8-C9,120.9
C8-C9-C10,120.9
C8-C9-C15,118.6

### c1csc(-c2ccc(C3CC3)cc2)c1

bond,length (Å)
C1:C2,1.366
C2:S3,1.711
S3:C4,1.724
C4-C5,1.465
C5:C6,1.396
C6:C7,1.389
C7:C8,1.394
C8-C9,1.482
C9-C10,1.508
C10-C11,1.497
C8:C12,1.398
C12:C13,1.386
C4:C14,1.372
C14:C1,1.420
C13:C5,1.399
C11-C9,1.509
C1-H15,1.079
C2-H16,1.076
C6-H17,1.082
C7-H18,1.082
C9-H19,1.081
C10-H20,1.080
C10-H21,1.079
C11-H22,1.080
C11-H23,1.079
C12-H24,1.083
C13-H25,1.082
C14-H26,1.079

angle,value (degrees)
C2-C1-C14,112.4
C1-C2-S3,111.5
C2-S3-C4,92.5
S3-C4-C5,121.2
S3-C4-C14,110.4
C5-C4-C14,128.4
C4-C5-C6,121.5
C4-C5-C13,120.4
C6-C5-C13,118.1
C5-C6-C7,120.8
C6-C7-C8,121.3
C7-C8-C9,119.9
C7-C8-C12,117.8
C9-C8-C12,122.3